Calculated forces (eV/Å, ±0.009) and positions (Å), a distorted molecule. Atoms in the order of the SMILES, hydrogens last

**C[C@@H]1COO1**

Energy above the relaxed shape: 1.614 eV

11
forces, positions
C -3.906 2.919 3.434 1.262 -0.703 -0.146
C 6.487 -1.796 -1.046 0.050 0.405 -0.246
C -1.390 -1.117 5.546 -1.073 0.271 0.582
O -5.819 0.666 -0.299 -1.839 0.514 -0.499
O 1.267 -2.134 -5.634 -0.795 0.204 -1.302
H -0.102 -0.700 -0.337 1.725 -0.359 0.807
H 0.899 0.033 -0.655 0.728 -1.648 0.007
H 1.557 -0.456 -2.276 1.949 -0.471 -0.864
H 1.044 1.120 0.849 0.389 1.393 -0.432
H 0.152 0.643 1.348 -1.296 1.034 1.277
H -0.189 0.820 -0.930 -1.168 -0.737 1.108